Effects of one substituent (computed, isolated molecules, 298.15 K, ±1.9 kJ/mol)

**Bond dissociation enthalpy**

| substituent | molecule | product | bond dissociation enthalpy (kJ/mol) |
| --- | --- | --- | --- |
| tert-butyl | CC(C)(C)c1ccc2c(S)c[nH]c2c1 | CC(C)(C)c1[c]cc2c(S)c[nH]c2c1 + [H] | 467.2 |
| methylthio | CSc1ccc2c(S)c[nH]c2c1 | CSc1[c]cc2c(S)c[nH]c2c1 + [H] | 470.1 |
| methoxy | COc1ccc2c(S)c[nH]c2c1 | COc1[c]cc2c(S)c[nH]c2c1 + [H] | 471.4 |
| methyl | Cc1ccc2c(S)c[nH]c2c1 | Cc1[c]cc2c(S)c[nH]c2c1 + [H] | 472.2 |
| ethyl | CCc1ccc2c(S)c[nH]c2c1 | CCc1[c]cc2c(S)c[nH]c2c1 + [H] | 472.3 |
| ethynyl | C#Cc1ccc2c(S)c[nH]c2c1 | C#Cc1[c]cc2c(S)c[nH]c2c1 + [H] | 478.3 |
| chloro | Sc1c[nH]c2cc(Cl)ccc12 | Sc1c[nH]c2cc(Cl)[c]cc12 + [H] | 480.2 |
| cyano | N#Cc1ccc2c(S)c[nH]c2c1 | N#Cc1[c]cc2c(S)c[nH]c2c1 + [H] | 480.6 |

**Deprotonation enthalpy**

| substituent | molecule | product | deprotonation enthalpy (kJ/mol) |
| --- | --- | --- | --- |
| nitro | O=C(CN[N+](=O)[O-])C[N+](=O)[O-] | O=C([CH-]N[N+](=O)[O-])C[N+](=O)[O-] | 1371.8 |
| methylsulfonyl | CS(=O)(=O)CC(=O)CN[N+](=O)[O-] | CS(=O)(=O)CC(=O)[CH-]N[N+](=O)[O-] | 1377.5 |
| ethynyl | C#CCC(=O)CN[N+](=O)[O-] | C#CCC(=O)[CH-]N[N+](=O)[O-] | 1416.4 |
| methylthio | CSCC(=O)CN[N+](=O)[O-] | CSCC(=O)[CH-]N[N+](=O)[O-] | 1419.9 |
| acetoxy | CC(=O)OCC(=O)CN[N+](=O)[O-] | CC(=O)OCC(=O)[CH-]N[N+](=O)[O-] | 1420.5 |
| tert-butyl | CC(C)(C)CC(=O)CN[N+](=O)[O-] | CC(C)(C)CC(=O)[CH-]N[N+](=O)[O-] | 1425.3 |
| H | CC(=O)CN[N+](=O)[O-] | CC(=O)[CH-]N[N+](=O)[O-] | 1434.4 |
| dimethylamino | CN(C)CC(=O)CN[N+](=O)[O-] | CN(C)CC(=O)[CH-]N[N+](=O)[O-] | 1434.6 |

**Proton affinity**

| substituent | molecule | product | proton affinity (kJ/mol) |
| --- | --- | --- | --- |
| trifluoromethyl | OCPCC(F)(F)F | OC[PH2+]CC(F)(F)F | 851.7 |
| chloro | OCPCCl | OC[PH2+]CCl | 860.2 |
| fluoromethyl | OCPCCF | OC[PH2+]CCF | 886.3 |
| methoxycarbonyl | COC(=O)CPCO | COC(=O)C[PH2+]CO | 891.1 |
| H | CPCO | C[PH2+]CO | 895.4 |
| dimethylphosphino | CP(C)CPCO | CP(C)C[PH2+]CO | 909.3 |
| tert-butyl | CC(C)(C)CPCO | CC(C)(C)C[PH2+]CO | 916.2 |
| aminomethyl | NCCPCO | NCC[PH2+]CO | 918.6 |